## Reaction energies (computed, gas phase, 298.15 K, machine-learned potential, ±2 kJ/mol)

reaction: type, ΔH (kJ/mol), ΔG (kJ/mol), log10 K
CP(C)CC(=O)Cl + methane (C) → acetyl chloride (CC(=O)Cl) + CP(C)C: exchange of groups with methane, 11, 3, -0.5
CP(C)CC(=O)Cl + chlorine (ClCl) → CP(CCl)CC(=O)Cl + hydrogen chloride (Cl): chlorination of a saturated carbon, -107, -105, 18.4
CP(C)CC(=O)Cl + water (O) → CP(C)CC(=O)O + hydrogen chloride (Cl): hydrolysis of the acyl chloride, -38, -35, 6.2
CP(C)CC(=O)Cl + methane (C) → CCP(C)C + O=CCl: exchange of groups with methane, 52, 42, -7.3
CP(C)CC(N)=O + chlorine (ClCl) → CP(C)C(Cl)C(N)=O + hydrogen chloride (Cl): chlorination of a saturated carbon, -115, -109, 19.2
CP(C)CC(N)=O + methane (C) → acetamide (CC(N)=O) + CP(C)C: exchange of groups with methane, 12, 2, -0.3
CP(C)CC(N)=O + methane (C) → CCP(C)C + formamide (NC=O): exchange of groups with methane, 42, 33, -5.7
CP(C)CC(N)=O + chlorine (ClCl) → CP(CCl)CC(N)=O + hydrogen chloride (Cl): chlorination of a saturated carbon, -115, -109, 19.1
CP(C)CC=O + hydrogen cyanide (C#N) → CP(C)CC(O)C#N: addition of hydrogen cyanide to the carbonyl group, -55, -8, 1.3
CP(C)CC=O + methanol (CO) → COC(O)CP(C)C: addition of methanol to the carbonyl group, -53, 1, -0.2
CP(C)CC=O + chlorine (ClCl) → CP(C)C(Cl)C=O + hydrogen chloride (Cl): chlorination of a saturated carbon, -112, -110, 19.2
CP(C)CC=O + chlorine (ClCl) → CP(CCl)CC=O + hydrogen chloride (Cl): chlorination of a saturated carbon, -110, -108, 18.9